Computed deprotonation enthalpies of N#CC1CCCC(C(=O)O)O1 (isolated molecules, 298.15 K, machine-learned potential, ±2 kJ/mol)

ion formed: atom, deprotonation enthalpy (kJ/mol)
- N#CC1CCCC(C(=O)[O-])O1: O, 1384
- N#CC1CCC[C-](C(=O)O)O1: C, 1506
- N#C[C-]1CCCC(C(=O)O)O1: C, 1509